Computed conformers (gas phase, atoms numbered as in the SMILES, hydrogens last, ±0.004 eV)

O=C[C@@H]1CN[C@@H](CCO)CC[C@@H]1NC(=O)Nc1ccnnc1

conformer,shape,energy above the lowest (eV)
1,O1-C2-C3-C4 125°; N5-C6-C7-C8 -59°; C6-C7-C8-O9 69°; C7-C8-O9-H33 -46°; C11-C12-N13-C14 81°; hydrogen bond O9-H···N5 1.98 Å; hydrogen bond N13-H···O1 2.15 Å,0.000
2,O1-C2-C3-C4 157°; N5-C6-C7-C8 -80°; C6-C7-C8-O9 60°; C7-C8-O9-H33 178°; C11-C12-N13-C14 86°; hydrogen bond N5-H···O9 2.14 Å; hydrogen bond N13-H···O1 2.18 Å,0.124
3,O1-C2-C3-C4 147°; N5-C6-C7-C8 -70°; C6-C7-C8-O9 62°; C7-C8-O9-H33 61°; C11-C12-N13-C14 80°; hydrogen bond N5-H···O9 2.17 Å; hydrogen bond N13-H···O1 2.16 Å,0.130
4,O1-C2-C3-C4 152°; N5-C6-C7-C8 -61°; C6-C7-C8-O9 -173°; C7-C8-O9-H33 -175°; C11-C12-N13-C14 155°; hydrogen bond N13-H···O1 2.26 Å,0.178
5,O1-C2-C3-C4 147°; N5-C6-C7-C8 -47°; C6-C7-C8-O9 -49°; C7-C8-O9-H33 -172°; C11-C12-N13-C14 80°; hydrogen bond N13-H···O1 2.17 Å,0.183

O=C[C@@H]1CN[C@@H](CCO)CC[C@H]1NC(=O)Nc1ccnnc1

conformer,shape,energy above the lowest (eV)
1,O1-C2-C3-C4 -123°; N5-C6-C7-C8 -58°; C6-C7-C8-O9 -172°; C7-C8-O9-H33 -175°; C11-C12-N13-C14 -146°,0.000
2,O1-C2-C3-C4 -155°; N5-C6-C7-C8 -165°; C6-C7-C8-O9 -73°; C7-C8-O9-H33 -64°; C11-C12-N13-C14 -77°; hydrogen bond N13-H···O1 2.24 Å,0.005
3,O1-C2-C3-C4 112°; N5-C6-C7-C8 -175°; C6-C7-C8-O9 178°; C7-C8-O9-H33 -58°; C11-C12-N13-C14 -155°,0.033
4,O1-C2-C3-C4 113°; N5-C6-C7-C8 -64°; C6-C7-C8-O9 67°; C7-C8-O9-H33 -53°; C11-C12-N13-C14 78°; hydrogen bond O9-H···N5 2.06 Å,0.044
5,O1-C2-C3-C4 126°; N5-C6-C7-C8 -162°; C6-C7-C8-O9 177°; C7-C8-O9-H33 179°; C11-C12-N13-C14 66°,0.054

O=C[C@@H]1CN[C@H](CCO)CC[C@H]1NC(=O)Nc1ccnnc1

conformer,shape,energy above the lowest (eV)
1,O1-C2-C3-C4 151°; N5-C6-C7-C8 174°; C6-C7-C8-O9 -57°; C7-C8-O9-H33 -72°; C11-C12-N13-C14 -132°; hydrogen bond N16-H···O1 1.93 Å,0.000
2,O1-C2-C3-C4 105°; N5-C6-C7-C8 60°; C6-C7-C8-O9 -69°; C7-C8-O9-H33 44°; C11-C12-N13-C14 -76°; hydrogen bond O9-H···N5 1.97 Å,0.073
3,O1-C2-C3-C4 0°; N5-C6-C7-C8 66°; C6-C7-C8-O9 -68°; C7-C8-O9-H33 -76°; C11-C12-N13-C14 -77°; hydrogen bond N5-H···O9 2.11 Å; hydrogen bond N13-H···N5 2.00 Å,0.111
4,O1-C2-C3-C4 124°; N5-C6-C7-C8 176°; C6-C7-C8-O9 -172°; C7-C8-O9-H33 -178°; C11-C12-N13-C14 65°,0.130
5,O1-C2-C3-C4 123°; N5-C6-C7-C8 -48°; C6-C7-C8-O9 74°; C7-C8-O9-H33 -34°; C11-C12-N13-C14 66°; hydrogen bond O9-H···N5 2.01 Å,0.138

COC(=O)CNCSC

conformer,shape,energy above the lowest (eV)
1,C1-O2-C3-O4 1°; O2-C3-C5-N6 156°; C3-C5-N6-C7 -88°; C5-N6-C7-S8 54°; N6-C7-S8-C9 71°,0.000
2,C1-O2-C3-O4 -1°; O2-C3-C5-N6 171°; C3-C5-N6-C7 -71°; C5-N6-C7-S8 -74°; N6-C7-S8-C9 -64°,0.059
3,C1-O2-C3-O4 1°; O2-C3-C5-N6 -166°; C3-C5-N6-C7 68°; C5-N6-C7-S8 179°; N6-C7-S8-C9 -65°,0.089
4,C1-O2-C3-O4 1°; O2-C3-C5-N6 -161°; C3-C5-N6-C7 -160°; C5-N6-C7-S8 -72°; N6-C7-S8-C9 -63°,0.102
5,C1-O2-C3-O4 -1°; O2-C3-C5-N6 160°; C3-C5-N6-C7 164°; C5-N6-C7-S8 -179°; N6-C7-S8-C9 -65°,0.133

CCO[C@H]1C[C@@H](C(C)(C)C)C1

conformer,shape,energy above the lowest (eV)
1,C1-C2-O3-C4 -179°; C2-O3-C4-C5 73°; C5-C6-C7-C8 -65°,0.000
2,C1-C2-O3-C4 -73°; C2-O3-C4-C5 89°; C5-C6-C7-C8 -69°,0.053
3,C1-C2-O3-C4 -171°; C2-O3-C4-C5 -47°; C5-C6-C7-C8 175°,0.091

CCO[C@H]1C[C@H](C(C)(C)C)C1

conformer,shape,energy above the lowest (eV)
1,C1-C2-O3-C4 179°; C2-O3-C4-C5 -178°; C5-C6-C7-C8 -173°,0.000
2,C1-C2-O3-C4 178°; C2-O3-C4-C5 -177°; C5-C6-C7-C8 -55°,0.031
3,C1-C2-O3-C4 76°; C2-O3-C4-C5 72°; C5-C6-C7-C8 -52°,0.056
4,C1-C2-O3-C4 -83°; C2-O3-C4-C5 -177°; C5-C6-C7-C8 -56°,0.087